Calculated reaction energies (isolated molecules, 298.15 K, ±0.7 kcal/mol)

reaction: type | reaction enthalpy (kcal/mol) | Gibbs energy of reaction (kcal/mol) | log10 K
CC(=O)c1ccccc1C=O + hydrogen peroxide (OO) = CC(=O)c1ccccc1C(=O)O + water (O): oxidation of the C(=O)-H group with hydrogen peroxide | -86.1 | -84.9 | 62.2
CC(=O)OCC(=O)CC(O)CO + water (O) = CC(=O)OCC(O)(O)CC(O)CO: hydration of the carbonyl group | -6.7 | 4.9 | -3.6
O=[N+]([O-])NCCCCBr + hydrogen chloride (Cl) = O=[N+]([O-])NCCCCCl + hydrogen bromide (Br): exchange of bromine for chlorine | 2.2 | 2.0 | -1.5
C=CCOC(=O)CCOC + methane (C) = propene (C=CC) + COCCC(=O)OC: exchange of groups with methane | 3.5 | 1.2 | -0.9